# Deprotonation enthalpies (computed, gas phase, 298.15 K, machine-learned potential, ±0.5 kcal/mol)

## COCC(N)C(=O)NCCO

| ion formed | atom | deprotonation enthalpy (kcal/mol) |
| --- | --- | --- |
| COCC(N)C(=O)[N-]CCO | N | 348.4 |
| COCC(N)C(=O)NCC[O-] | O | 362.3 |
| COC[C-](N)C(=O)NCCO | C | 362.7 |
| COCC([NH-])C(=O)NCCO | N | 370.1 |

## C#CC(CO)CC(C)C

| ion formed | atom | deprotonation enthalpy (kcal/mol) |
| --- | --- | --- |
| C#CC(C[O-])CC(C)C | O | 369.6 |
| [C-]#CC(CO)CC(C)C | C | 369.9 |

## CC(=O)c1nc(C2CC2)cs1

| ion formed | atom | deprotonation enthalpy (kcal/mol) |
| --- | --- | --- |
| [CH2-]C(=O)c1nc(C2CC2)cs1 | C | 357.3 |